Reaction enthalpies from bond strengths, calculated (gas phase, 298.15 K, bond dissociation enthalpies in kJ/mol, machine-learned potential, ±2 kJ/mol):

CC(=O)OOC(=O)Cc1ccncc1 + O (water) -> CC(=O)O (acetic acid) + O=C(Cc1ccncc1)OO; broken C-O in CC(=O)OOC(=O)Cc1ccncc1 362.6, O-H in O (water) 496.4; formed C-O in CC(=O)O (acetic acid) 457.5, O-H in O=C(Cc1ccncc1)OO 406.4; ΔH 859.0 - 863.9 = -4.9 kJ/mol

C=CC=CN(C)CC(C)=O + OO (hydrogen peroxide) -> O (water) + C=CC=C(O)N(C)CC(C)=O; broken H-C in C=CC=CN(C)CC(C)=O 450.8, O-O in OO (hydrogen peroxide) 209.5; formed H-O in O (water) 496.4, C-O in C=CC=C(O)N(C)CC(C)=O 456.6; ΔH 660.3 - 953.0 = -292.7 kJ/mol

C=CCC1CCC=CC1OC(C)=O + S (hydrogen sulfide) -> CC(=O)OC1C=CCCC1S + C=CC (propene); broken C-C in C=CCC1CCC=CC1OC(C)=O 316.4, S-H in S (hydrogen sulfide) 380.5; formed C-S in CC(=O)OC1C=CCCC1S 314.7, C-H in C=CC (propene) 365.6; ΔH 696.9 - 680.3 = 16.6 kJ/mol

NC(=O)CNC(=O)OCO + O (water) -> NO (hydroxylamine) + O=CCNC(=O)OCO; broken N-C in NC(=O)CNC(=O)OCO 421.4, O-H in O (water) 496.4; formed N-O in NO (hydroxylamine) 265.9, C-H in O=CCNC(=O)OCO 380.8; ΔH 917.8 - 646.7 = 271.1 kJ/mol

CC(=O)NCNOC(C)=O + C (methane) -> CNC(C)=O (N-methylacetamide) + CNOC(C)=O; broken N-C in CC(=O)NCNOC(C)=O 396.0, C-H in C (methane) 438.0; formed N-C in CNC(C)=O (N-methylacetamide) 394.4, C-H in CNOC(C)=O 403.5; ΔH 834.0 - 797.9 = 36.1 kJ/mol